**Proton affinities of CC(=O)NC1(S(N)(=O)=O)Cc2c1nnnc2[Si](C)(C)C, computed (isolated molecules, 298.15 K, ±0.7 kcal/mol)**

ion formed: atom | proton affinity (kcal/mol)
CC(=O)NC1(S(N)(=O)=O)Cc2c1nn[nH+]c2[Si](C)(C)C: N | 225.6
CC(=O)NC1(S(N)(=O)=O)Cc2c1n[nH+]nc2[Si](C)(C)C: N | 225.1
CC(=O)NC1(S(N)(=O)=O)Cc2c([Si](C)(C)C)nn[nH+]c21: N | 222.4
CC(=[OH+])NC1(S(N)(=O)=O)Cc2c1nnnc2[Si](C)(C)C: O | 214.5